# Enthalpies of isomers (calculated, gas phase, 298.15 K)

## C10H15NO2S (±0.6 kcal/mol)

| isomer | ΔH relative to the lowest isomer listed (kcal/mol) |
| --- | --- |
| C[S@](=O)[C@@H](CN)COc1ccccc1 | 25.8 |
| C[S@](=O)C[C@@H](CN)Oc1ccccc1 | 23.2 |
| Cc1ccc(S(C)(=O)=O)cc1N(C)C | 12.8 |
| CS(=O)(=O)[C@H](N)CCc1ccccc1 | 1.1 |
| Cc1ccc([C@H](N)CS(C)(=O)=O)cc1 | 0.0 |

## C9H18O4S2 (±0.2 kcal/mol)

| isomer | ΔH relative to the lowest isomer listed (kcal/mol) |
| --- | --- |
| C[C@H]1CSC[C@H](OCOCS(C)(=O)=O)C1 | 1.3 |
| C[C@H]1CSC[C@@H](OCOCS(C)(=O)=O)C1 | 0.0 |

## C11H13F3N2O2 (±0.8 kcal/mol)

| isomer | ΔH relative to the lowest isomer listed (kcal/mol) |
| --- | --- |
| CCO[C@H]1CCCc2nnc(C(F)(F)F)cc2O1 | 42.1 |
| N[C@H](CO)C(=O)NCc1ccc(C(F)(F)F)cc1 | 0.0 |